Geometry, calculated (gas phase, Å, at the energy minimum)

28
C7H11BN2O6S
N -1.4523 0.6172 -0.2019
H 1.0101 1.7002 2.9539
C -0.9471 1.3041 2.1900
O 2.4966 -0.5967 -2.2034
H -3.1332 1.9463 1.1701
O 1.4911 -2.7014 -1.3795
O -3.5783 1.8274 0.3085
C 0.0768 1.2475 3.2838
H 3.3909 -0.9125 1.8124
O -3.2634 0.8698 -1.7995
H 0.3051 0.2141 3.5377
C 2.7076 -0.9230 0.9711
H -2.6051 0.3644 -2.2842
H 0.1360 -0.4558 -3.7106
C 0.5366 -0.0349 0.5729
B -2.8315 1.1418 -0.5505
N -0.8561 -0.0525 -1.1967
O -2.0080 1.8830 2.3839
S 1.3331 -1.3754 -1.8990
C 0.3243 -1.4572 -3.3389
C -0.6306 0.6538 0.9091
H 0.9307 -2.0235 -4.0434
H -0.5954 -1.9850 -3.1109
H 3.1600 -0.4317 0.1131
H 2.4371 -1.9451 0.7179
C 0.3312 -0.4545 -0.7665
O 1.5562 -0.1951 1.4169
H -0.3222 1.7749 4.1437

Structure: COc1c(S(C)(=O)=O)nn(B(O)O)c1C(C)=O

11
C3H6FN
N 0.4707 1.9744 0.5265
H -0.1388 2.6587 0.9431
F 0.7275 0.1351 -1.5090
H -0.5007 0.3842 1.5278
C 0.1197 -0.2487 -0.3503
H -0.9546 -1.9014 -1.1493
C -0.0298 0.6701 0.6004
H -0.7514 -1.9201 0.6084
H 0.6084 -2.3171 -0.4494
H 0.7158 2.2427 -0.4141
C -0.2668 -1.6777 -0.3342

Structure: C/C(F)=C/N

24
C8H11N3O2
H 0.2647 2.2276 1.4314
H 2.2484 -1.7230 2.2947
H 2.3023 1.5444 0.1854
C -1.9997 -0.0473 -1.7371
N 0.3026 1.4061 -0.5272
N 1.3785 -2.2136 2.1850
H -1.2939 2.2095 0.5732
H 2.1077 0.8849 -1.4486
H 1.8661 2.6159 -1.1674
C 0.5470 -1.7151 1.2159
C -1.3621 -1.8872 -0.2005
H -2.2129 -2.4124 -0.6103
C 1.7338 1.6226 -0.7429
C -0.5476 -2.4606 0.7447
C -1.0997 -0.5935 -0.6703
N 0.8058 -0.4796 0.7921
C -0.2220 2.3581 0.4605
O -2.9746 -0.6539 -2.1044
C 0.0012 0.0606 -0.1222
O -1.6589 1.1266 -2.2643
H -0.7336 -3.4563 1.1207
H -0.8330 1.4268 -1.7994
H 1.4235 -3.2099 2.2902
H -0.0438 3.3695 0.1007

Structure: CN(C)c1nc(N)ccc1C(=O)O

32
C12H9ClN8O2
C 0.3688 -0.7923 -0.2978
H -2.4997 -0.3959 4.2951
C -0.7330 -0.6253 1.9323
N -1.7907 -0.8013 2.6273
Cl 1.1730 -2.4148 -5.0650
N -1.6134 -2.7395 -1.0347
H 2.8918 -1.0468 0.8367
C -1.5915 -2.1561 0.1674
H 3.0210 -0.7976 -0.8859
N -2.5472 3.0539 0.0923
H 3.8737 1.3641 -0.4948
N -0.7424 1.9358 -0.9718
C 2.8378 -0.2802 0.0577
C 0.3625 -1.4176 -1.5392
N 1.1706 1.4442 0.2854
N -0.6106 2.4765 1.3380
C 1.4112 0.2213 0.0280
C 0.6479 -2.0992 -3.4966
H 3.6344 1.2620 1.0958
N 1.1855 -1.2855 -2.6578
C -0.6507 -1.1905 0.5809
C -0.6417 -2.3357 -1.8133
O -1.6588 -0.1998 3.8752
H -2.3580 -2.4607 0.8646
H 0.0954 -0.0480 2.3328
C -0.1244 1.9514 0.2118
C -1.9427 2.5098 -0.9617
N 3.8613 0.7111 0.2777
O -0.4542 -2.7829 -3.0970
H -2.4785 2.5300 -1.9015
H -2.2706 3.4142 2.1058
C -1.8270 2.9954 1.2123

Structure: NC/C(=N/c1ncncn1)c1c(/C=N/O)cnc2oc(Cl)nc12

32
C12H9ClN8O2
C 1.0412 -1.4825 -2.0313
O 1.1730 -3.6252 -1.4549
C 3.0449 -1.5878 -0.6117
C -3.9267 0.7835 -2.2471
C 1.1324 -0.3425 0.2400
H 3.4787 -2.1882 -1.3985
H -1.3150 2.2574 1.3647
C 3.2244 -0.6485 1.3664
H -0.7761 -0.5107 2.1218
H 0.7295 -0.7181 -2.7255
N 1.7279 0.5718 2.5528
C -0.2625 0.1619 0.1487
N -2.2599 2.2068 -0.7474
C -1.9500 0.9976 -1.2256
N -4.3503 1.9846 -1.8498
H -3.7558 3.6194 -0.7428
C -1.1155 0.2341 1.4042
O 3.8172 -0.2848 2.5517
H 0.9013 -4.4473 -1.8691
N -2.7449 0.2385 -1.9850
C 1.7327 -1.1135 -0.7715
N -0.6663 0.5140 -1.0102
N 3.8251 -1.3604 0.4517
H -2.1385 -0.0220 1.1244
C 1.9357 -0.1255 1.3594
Cl 3.2407 1.0451 4.6851
H -0.1945 1.7144 2.4442
H -4.6092 0.1963 -2.8472
N -1.1081 1.5393 2.0473
C 2.8481 0.4277 3.1692
N 0.7880 -2.6762 -2.4108
C -3.4674 2.6406 -1.1030

Structure: NC/C(=N\c1ncncn1)c1c(/C=N\O)cnc2oc(Cl)nc12

19
C6H10BrNO
H 0.1554 -2.5066 -0.2035
C 0.5071 -1.9496 0.6653
C -0.8772 0.4855 -1.5112
C -0.0700 1.5325 0.7211
H -0.3806 0.4799 2.7131
H 0.5987 2.3875 0.7038
H -0.9615 0.4149 -3.5467
N -0.3439 0.3852 -2.7560
O -2.0759 0.5829 -1.3225
C -0.1780 -0.6078 0.7271
H -1.1095 1.8569 0.7515
H 1.5876 -1.8366 0.5914
H -1.2632 -0.7282 0.7784
H 0.6447 0.3338 -2.9018
Br 2.0531 0.4150 2.3274
H 0.2894 -2.5405 1.5548
H 1.1391 0.3894 -0.7089
C 0.1801 0.4553 1.7861
C 0.1047 0.4504 -0.3695

Structure: C[C@@H]1[C@@H](C(N)=O)C[C@@H]1Br